Reaction enthalpies from bond strengths (computed, isolated molecules, 298.15 K, bond dissociation enthalpies in kcal/mol, ±0.5 kcal/mol)

ethynylcyclopentane (C#CC1CCCC1) + ammonia (N) -> aminoacetylene (C#CN) + cyclopentane (C1CCCC1); broken C-C in ethynylcyclopentane (C#CC1CCCC1) 121.6, N-H in ammonia (N) 107.2; formed C-N in aminoacetylene (C#CN) 120.8, C-H in cyclopentane (C1CCCC1) 96.1; ΔH 228.8 - 216.9 = 11.9 kcal/mol

O=C(O)c1ccc2cc(C(=O)O)oc2c1 + hydrogen bromide (Br) -> O=C(O)c1ccc2cc(Br)oc2c1 + formic acid (O=CO); broken C-C in O=C(O)c1ccc2cc(C(=O)O)oc2c1 111.2, Br-H in hydrogen bromide (Br) 87.2; formed C-Br in O=C(O)c1ccc2cc(Br)oc2c1 85.9, C-H in formic acid (O=CO) 98.4; ΔH 198.4 - 184.3 = 14.1 kcal/mol